Relaxed molecules, computed positions (Å). Atoms in no particular order

{"atoms": ["H", "Br", "H", "H", "C", "H", "C", "H", "C", "O", "C", "Br", "H"],
 "positions": [[-0.69, 0.92, -0.89], [-1.2, -1.09, -2.93], [-1.31, -1.49, -0.5], [1.29, -0.48, 1.01], [-0.49, -1.18, -1.13], [-0.3, 2.19, 1.14], [0.08, 0.16, -0.72], [0.94, 0.4, -1.35], [0.47, 0.17, 0.73], [-0.62, 0.15, 1.65], [0.19, 1.32, 1.57], [0.84, -2.58, -1.01], [0.8, 1.51, 2.45]]}

Bonds of each atom but hydrogen, with their lengths:
Br2: C5 1.94
C5: Br2 1.94, H3 1.08, C7 1.51, Br12 1.93
C7: H1 1.10, C5 1.51, H8 1.09, C9 1.50
C9: H4 1.08, C7 1.50, O10 1.43, C11 1.45
O10: C9 1.43, C11 1.43
C11: H6 1.09, C9 1.45, O10 1.43, H13 1.09
Br12: C5 1.93

SMILES: BrC(Br)C[C@H]1CO1

Atoms in the order of the SMILES: Br2, C5, Br12, C7, C9, C11, O10


{"atoms": ["H", "H", "H", "C", "C", "H", "H", "H", "H", "H", "C", "H", "H", "O", "C", "H", "C", "C", "C", "C", "H", "C", "H", "C", "C", "C", "C", "H", "H", "P", "C", "H", "H", "C"],
 "positions": [[0.19, -2.33, -1.18], [1.39, 1.75, -1.65], [-2.07, 2.62, 1.15], [-0.8, 1.33, -0.01], [0.74, -1.57, -1.71], [-1.14, -0.1, 5.02], [-0.63, 1.6, 5.03], [2.9, 0.34, -5.76], [2.68, 1.15, -3.63], [-4.35, -0.01, 4.69], [0.69, -0.24, -1.26], [-0.78, 2.0, -0.86], [4.05, -0.95, -6.18], [2.88, -1.39, -4.62], [1.39, 0.72, -1.98], [-4.43, -0.11, 2.93], [-1.61, 0.82, 2.22], [1.48, -1.92, -2.83], [-0.91, -0.39, 2.16], [-3.75, -0.11, 3.79], [-3.21, -1.06, 3.82], [-1.53, 1.68, 1.12], [-0.93, -1.08, 3.0], [-1.49, 0.93, 5.05], [2.18, -0.94, -3.53], [-0.17, -0.73, 1.04], [-0.1, 0.13, -0.07], [4.35, 0.07, -4.76], [-2.02, 1.09, 5.99], [-2.62, 1.34, 3.66], [3.58, -0.41, -5.36], [1.52, -2.94, -3.17], [0.38, -1.66, 1.02], [2.14, 0.38, -3.11]]}

Bonds of each atom but hydrogen, with their lengths:
C4: H12 1.08, C22 1.39, C27 1.39
C5: H1 1.08, C11 1.40, C18 1.39
C11: C5 1.40, C15 1.39, C27 1.48
O14: C25 1.37, C31 1.41
C15: H2 1.08, C11 1.39, C34 1.40
C17: C19 1.40, C22 1.40, P30 1.83
C18: C5 1.39, C25 1.39, H32 1.08
C19: C17 1.40, H23 1.09, C26 1.38
C20: H10 1.09, H16 1.10, H21 1.09, P30 1.84
C22: H3 1.08, C4 1.39, C17 1.40
C24: H6 1.09, H7 1.09, H29 1.09, P30 1.84
C25: O14 1.37, C18 1.39, C34 1.39
C26: C19 1.38, C27 1.41, H33 1.08
C27: C4 1.39, C11 1.48, C26 1.41
P30: C17 1.83, C20 1.84, C24 1.84
C31: H8 1.09, H13 1.09, O14 1.41, H28 1.09
C34: H9 1.07, C15 1.40, C25 1.39

Aromatic bonds: C4:C22, C4:C27, C5:C11, C5:C18, C11:C15, C15:C34, C17:C19, C17:C22, C18:C25, C19:C26, C25:C34, C26:C27

SMILES: COc1ccc(-c2ccc(P(C)C)cc2)cc1

Atoms in the order of the SMILES: C31, O14, C25, C34, C15, C11, C27, C26, C19, C17, P30, C20, C24, C22, C4, C5, C18


{"atoms": ["Si", "O", "H", "H", "H", "C", "H", "C", "H", "C", "H", "C", "H", "H", "O", "H", "H", "O"],
 "positions": [[-1.29, 1.45, 1.46], [1.37, 1.65, -0.71], [0.91, -2.96, -2.02], [2.86, 1.77, 1.0], [-0.83, -2.74, -1.72], [-0.48, -0.51, -0.38], [-1.87, 2.22, 0.35], [0.05, 0.3, 0.78], [-0.71, 2.36, 2.46], [1.24, 1.11, 0.36], [-1.43, -0.98, -0.13], [0.13, -2.22, -1.85], [0.34, -0.37, 1.59], [-2.34, 0.62, 2.08], [0.48, -1.5, -0.69], [0.06, -1.56, -2.71], [-0.63, 0.14, -1.24], [2.15, 1.21, 1.35]]}

Bonds of each atom but hydrogen, with their lengths:
Si1: H7 1.47, C8 1.89, H9 1.47, H14 1.48
O2: C10 1.21
C6: C8 1.51, H11 1.09, O15 1.41, H17 1.09
C8: Si1 1.89, C6 1.51, C10 1.50, H13 1.09
C10: O2 1.21, C8 1.50, O18 1.35
C12: H3 1.09, H5 1.10, O15 1.41, H16 1.09
O15: C6 1.41, C12 1.41
O18: H4 0.97, C10 1.35

Double bond: O2=C10

SMILES: COC[C@H]([SiH3])C(=O)O

Atoms in the order of the SMILES: C12, O15, C6, C8, Si1, C10, O2, O18


{"atoms": ["C", "O", "N", "O", "H", "C", "C", "N", "H", "H", "C", "H", "O", "H", "C", "O", "C", "H"],
 "positions": [[0.58, -1.03, 1.01], [-0.7, 2.47, -3.39], [-0.52, 1.4, -2.82], [0.27, 0.53, -3.13], [-0.61, -2.15, -0.31], [-1.37, 1.21, -1.64], [-0.63, -1.79, 0.72], [-1.19, 0.16, -0.97], [3.63, -0.27, 1.66], [2.97, 1.1, 0.77], [1.57, -0.39, 1.27], [-2.07, 2.01, -1.46], [-2.67, -1.11, 1.8], [-0.73, -2.64, 1.39], [-1.87, -0.95, 0.94], [-2.07, 0.13, 0.09], [2.77, 0.39, 1.57], [2.65, 0.93, 2.5]]}

Bonds of each atom but hydrogen, with their lengths:
C1: C7 1.46, C11 1.21
O2: N3 1.23
N3: O2 1.23, O4 1.22, C6 1.47
O4: N3 1.22
C6: N3 1.47, N8 1.26, H12 1.08
C7: C1 1.46, H5 1.09, H14 1.09, C15 1.51
N8: C6 1.26, O16 1.38
C11: C1 1.21, C17 1.46
O13: C15 1.19
C15: C7 1.51, O13 1.19, O16 1.39
O16: N8 1.38, C15 1.39
C17: H9 1.09, H10 1.09, C11 1.46, H18 1.08

Double bonds: N3=O4, C6=N8, O13=C15
Triple bond: C1#C11

SMILES: CC#CCC(=O)O/N=C/[N+](=O)[O-]

Atoms in the order of the SMILES: C17, C11, C1, C7, C15, O13, O16, N8, C6, N3, O4, O2